Calculated heats of reaction (isolated molecules, 298.15 K, ±3 kJ/mol):

| reaction | reaction enthalpy (kJ/mol) | ΔG (kJ/mol) |
| --- | --- | --- |
| C=COC(C=CB(O)O)CN + BrBr -> C=COC(CN)C(Br)C(Br)B(O)O | -110.5 | -62.9 |